**Electron affinities of radicals, computed (gas phase, 298.15 K, ±1.9 kJ/mol)**

radical: anion; electron affinity (kJ/mol)
FC1CN([S])CCO1: FC1CN([S-])CCO1; 159
[NH]C(=O)C1(N)CC1F: [NH-]C(=O)C1(N)CC1F; 311
[NH]C1(C(N)=O)CC1F: [NH-]C1(C(N)=O)CC1F; 145